## Calculated tautomers (gas phase, 298.15 K, ±0.7 kcal/mol)

tautomer A: tautomer B | ΔH (A to B) (kcal/mol) | ΔG (A to B) (kcal/mol) | B at equilibrium (%)
NCC=CC(C=O)c1ccc([N+](=O)[O-])cc1: NCC=CC(=CO)c1ccc([N+](=O)[O-])cc1 | 0.2 | 0.6 | 25